# Acidities (computed, isolated molecules, 298.15 K, from a machine-learned potential, ±0.5 kcal/mol)

## C=CC1CCCCNC1

ion formed	atom	deprotonation enthalpy (kcal/mol)
C=CC1CCCC[N-]C1	N	387.1

## C=CC1CCCNC1

ion formed	atom	deprotonation enthalpy (kcal/mol)
C=CC1CCC[N-]C1	N	388.1

## C=CC1CCCNC1C(C)C

ion formed	atom	deprotonation enthalpy (kcal/mol)
C=CC1CCC[N-]C1C(C)C	N	384.1

## C=CC1CCCc2[nH]nnc21

ion formed	atom	deprotonation enthalpy (kcal/mol)
C=CC1CCCc2[n-]nnc21	N	341.8

## C=CC1CCOC1NO

ion formed	atom	deprotonation enthalpy (kcal/mol)
C=CC1CCOC1N[O-]	O	369.3
C=CC1CCOC1[N-]O	N	374.3